Isomers (computed, gas phase, 298.15 K)

**C10H15NO2 (±0.02 eV)**

isomer	relative enthalpy (eV)
C=CC[C@H]1C(=O)NC(=O)[C@@H]1C(C)C	0.000
COC(=O)c1ccc(C(C)(C)C)[nH]1	0.151
CO[C@](N)(O)Cc1ccc(C)cc1	0.506
CO[C@](N)(O)CCc1ccccc1	0.623
CN(C)C(O)(O)Cc1ccccc1	0.685
CCC/N=C(\Cc1ccco1)OC	1.848
COCOc1cccc(N(C)C)c1	1.854
C=CC/C=N/OC(=O)CC1CCC1	3.487

**C8H13ClF2N2O3S (±0.012 eV)**

isomer	relative enthalpy (eV)
CN(C[C@H]([C@@H]1N[C@@H]1C(=O)Cl)S(C)(=O)=O)C(F)F	0.000
CN(C[C@H]([C@@H]1N[C@H]1C(=O)Cl)S(C)(=O)=O)C(F)F	0.002
CN(C[C@H]([C@H]1N[C@@H]1C(=O)Cl)S(C)(=O)=O)C(F)F	0.008
CN(C[C@H]([C@H]1N[C@H]1C(=O)Cl)S(C)(=O)=O)C(F)F	0.043

**C9H11F2P (±0.02 eV)**

isomer	relative enthalpy (eV)
CP(C)c1cccc(C(F)F)c1	0.000
CP(C)C(F)(F)c1ccccc1	0.000
CP(C)c1ccc(C(F)F)cc1	0.007
Cc1ccc([P@H]CC(F)F)cc1	0.090
FC(F)C[P@H]Cc1ccccc1	0.107